# Computed bonds broken and formed (isolated molecules, 298.15 K, bond dissociation enthalpies in kcal/mol, ±0.5 kcal/mol)

NC1CCN(C(=O)O)CC1 + ClCl -> NC1(Cl)CCN(C(=O)O)CC1 + Cl; broken C-H in NC1CCN(C(=O)O)CC1 91.1, Cl-Cl in ClCl 57.8; formed C-Cl in NC1(Cl)CCN(C(=O)O)CC1 83.5, H-Cl in Cl 103.0; ΔH 148.9 - 186.5 = -37.6 kcal/mol